# Geometry, computed (isolated molecules, Å, at the energy minimum)

59
C20H35NO2S
H 1.090 -0.112 0.746
C -2.292 -3.018 4.170
H -1.848 0.952 -0.912
C -1.781 -0.374 3.702
C 2.649 2.219 -4.757
H 1.409 -1.793 0.507
O 3.804 2.409 -3.943
C -0.610 0.034 -2.943
H -1.236 -1.240 -0.565
H -1.316 -0.570 -2.382
N 1.663 0.854 -3.037
C -1.045 1.148 1.091
C -1.134 1.582 -0.378
H 0.160 -1.717 6.242
C -1.347 -0.325 1.354
H 2.495 3.085 -5.407
H -1.668 -0.093 5.809
H -3.046 -3.797 4.272
H -2.153 -2.621 6.270
C -1.478 -2.861 5.445
H -1.746 1.746 1.677
C 0.584 0.486 -2.092
C 1.259 -1.940 -2.157
H -2.234 0.611 3.560
H -1.645 -3.279 3.331
O -0.884 -0.675 2.663
H -0.875 2.918 -2.617
H -1.581 2.578 -0.386
C 1.454 2.048 -3.843
H 2.757 1.322 -5.370
H 1.005 4.150 -3.568
C 0.185 1.697 -1.189
C -1.000 -0.405 5.005
S -3.205 -1.515 3.745
C 0.901 -3.170 -1.787
H 0.532 -3.395 -0.796
H 2.290 -0.400 -1.205
H 4.582 2.303 -4.491
H 0.971 -3.994 -2.482
H -0.824 -2.284 0.762
H -0.197 0.331 4.927
C 0.047 2.981 -2.030
C -0.686 -1.274 0.373
C 0.798 -0.968 0.139
H -1.155 0.888 -3.345
H -1.002 -3.816 5.680
C 1.211 3.264 -2.962
C 1.239 -0.703 -1.301
C -0.412 -1.778 5.315
H 0.583 1.886 -4.485
H -0.054 1.376 1.488
H 1.014 1.857 -0.487
H 2.120 3.463 -2.389
H -2.428 -0.494 1.317
H 2.522 1.001 -2.518
H 0.288 -2.052 4.523
H -0.092 3.816 -1.341
H 1.620 -1.781 -3.167
H -0.254 -0.563 -3.780

Structure: C=C[C@@H]1CC[C@@H](O[C@@H]2CCCCS2)CC[C@@H]2CC[C@@H](CO)N[C@]21C

59
C20H35NO2S
H 0.156 0.510 -4.974
H -0.746 0.801 -0.920
C 0.724 -0.417 -5.066
H 4.080 -1.063 -5.703
O -1.301 4.447 3.920
H -1.650 4.711 3.067
H 0.836 -1.761 1.053
H 2.528 -1.045 -0.784
H 0.441 -1.952 -1.450
C -1.580 3.070 4.104
C -0.693 -1.509 3.019
C 1.644 -0.489 -0.469
C 3.048 -1.351 -5.493
H 2.316 1.295 2.263
H 3.644 -3.101 -4.354
H -2.660 2.884 4.072
H 1.513 0.431 3.561
C -0.874 2.192 3.087
H -1.244 2.489 2.089
C 2.190 -0.099 -5.343
C 0.645 2.370 3.127
C -1.665 -0.980 -0.036
H 3.393 -1.649 -3.380
H -1.197 -1.933 0.220
H 0.947 2.646 4.139
H 2.695 -1.945 -6.339
H -1.225 2.817 5.102
H -1.413 -0.322 -2.066
C -1.965 -0.181 1.250
H -2.633 -1.244 -0.466
N -1.172 0.803 3.390
C 0.520 -1.212 -3.788
H 2.256 0.500 -6.252
S 1.366 -2.827 -3.856
H -0.537 -1.473 -3.672
C -0.831 -0.156 2.321
O 0.963 -0.418 -2.717
C 0.527 -0.859 -1.429
H -1.521 -1.645 3.714
C 1.338 1.076 2.697
H 2.261 -0.903 1.543
H -0.694 -2.349 2.327
C -0.849 -0.264 -1.133
H -5.186 -0.339 2.600
C 1.324 -0.790 0.993
H 2.581 0.512 -4.526
H -3.314 -1.761 2.008
H 0.935 3.194 2.474
H 0.229 -1.536 3.599
C 3.025 -2.212 -4.239
C -4.284 0.079 2.178
H 1.874 0.573 -0.595
H 0.225 1.046 0.905
C 0.495 0.316 1.674
H -4.259 1.151 2.021
H -2.131 0.861 0.957
H 0.303 -0.991 -5.893
C -3.245 -0.689 1.846
H -2.152 0.689 3.622

Structure: C=C[C@@H]1CC[C@@H](O[C@H]2CCCCS2)CC[C@@H]2CC[C@H](CO)N[C@]21C

59
C20H35NO2S
H 1.145 5.363 0.454
C -1.183 -1.263 -0.455
C 0.963 -5.869 -1.410
C 0.026 2.905 -1.710
H -1.234 0.404 2.147
H 1.382 3.017 -0.062
H 3.017 -3.703 -3.190
C 2.206 -5.447 -2.185
C 0.749 5.001 -0.503
H 1.264 -3.835 -3.275
C -1.538 1.371 -0.499
H -0.600 -1.203 -1.377
C 0.454 3.510 -0.387
H -0.354 3.790 1.467
C 0.712 -5.024 -0.165
H -3.216 1.600 1.780
H -2.337 1.966 -0.954
H 1.261 0.439 2.618
H -1.834 -2.136 -0.549
S 2.045 -2.848 -1.232
C 0.832 0.664 1.642
H -2.567 3.174 2.241
H -1.124 5.308 -0.392
C -2.670 2.472 1.416
C -0.242 -1.542 0.711
H 0.092 -5.804 -2.069
H -0.270 -3.441 -1.232
H -0.807 -1.485 1.644
C -0.390 1.460 -1.502
C -1.290 2.098 0.845
C 0.975 -0.620 0.795
C 0.531 2.731 3.683
H 1.472 1.436 1.216
H 3.094 -5.582 -1.563
H 1.319 -0.397 -0.211
N -0.637 3.388 0.579
H 2.321 -6.084 -3.065
C -0.562 1.240 1.943
O -0.401 5.733 -0.871
H -0.720 1.018 -2.445
C 2.131 -3.996 -2.630
H 1.508 5.172 -1.267
H 1.541 -5.116 0.538
H -2.836 -0.175 -1.168
C -0.517 2.043 3.225
H -0.804 3.487 -2.113
O 0.185 -2.922 0.718
H 0.474 0.886 -1.178
H 1.770 -1.211 1.250
H 0.853 2.971 -2.419
H -1.434 2.076 3.801
H -0.192 -5.368 0.342
C -2.116 -0.051 -0.356
C 0.520 -3.554 -0.481
H -2.703 -0.126 0.562
H 1.052 -6.916 -1.117
H 0.463 3.294 4.602
H 1.483 2.742 3.169
H -3.260 2.960 0.643

Structure: C=C[C@@H]1CC[C@H](O[C@@H]2CCCCS2)CC[C@@H]2CC[C@@H](CO)N[C@@]21C

50
C20H26N2O2
H 0.155 1.694 2.832
H 2.900 1.552 -5.814
C -0.943 -1.354 4.091
C 1.672 0.703 -1.462
H -0.478 -1.601 -6.173
H 3.680 2.961 -3.932
H -2.083 -1.737 2.464
H -1.943 -1.248 6.039
C 0.895 -0.184 -0.531
H 2.398 1.994 0.050
H -0.327 -2.585 -4.706
H -1.869 2.143 1.819
H -3.616 1.307 0.231
H -0.668 0.608 4.965
C -2.881 -2.737 4.911
C 2.394 1.779 -1.008
C 3.125 2.340 -3.241
C -0.120 -0.062 1.624
C -0.183 -1.577 1.809
C 1.659 0.413 -2.857
C 2.388 1.240 -3.739
H -0.144 -0.247 -0.865
H -2.439 1.374 -1.085
H -2.959 2.864 -0.289
H 0.915 -2.648 -5.969
O 0.945 0.337 0.784
H -3.593 -2.976 5.686
H 1.135 0.313 3.286
C -1.967 -1.786 5.097
C 3.125 2.601 -1.897
H -0.433 -2.048 0.858
H -0.688 2.154 0.498
C 0.222 -1.996 -5.437
C 0.944 -0.666 -3.430
N 1.674 -0.072 -5.638
H 1.315 -1.196 -0.555
C -1.598 1.676 0.868
H -2.920 -3.304 3.992
H -1.893 0.534 3.700
C 0.969 -0.873 -4.788
C 0.137 0.612 2.962
C -2.723 1.813 -0.130
N -1.161 -1.996 2.800
H 0.807 -1.924 2.114
C -0.900 0.177 3.989
H 0.043 -1.686 4.442
H 3.683 3.439 -1.504
H 0.369 -1.337 -2.806
O -1.366 0.284 1.062
C 2.345 0.928 -5.121

Structure: C=C[C@@H]1CC[C@@](OCC)(OCc2cccc3cnc(C)cc23)CN1

26
C9H16O
H -0.814 1.306 0.308
H 0.837 -2.062 -0.832
C -0.635 -0.521 -0.897
C 1.765 -0.146 -1.282
H -2.024 -1.549 2.663
C -2.697 -1.817 1.851
H -2.511 0.070 0.835
O -1.056 -1.275 0.233
C 1.271 0.768 -0.154
C -2.385 -0.997 0.623
H 3.154 3.461 1.014
H -3.721 -1.639 2.175
C 1.991 2.070 -0.065
H -1.446 -0.515 -1.633
H 2.702 1.909 1.910
C 0.644 -1.181 -1.443
H -3.066 -1.250 -0.199
H 2.733 -0.594 -1.067
H 0.526 -1.512 -2.472
H 1.872 0.449 -2.193
C -0.214 0.900 -0.504
H -2.576 -2.877 1.641
H 1.361 0.238 0.798
H -0.318 1.566 -1.365
C 2.650 2.505 1.009
H 1.959 2.693 -0.955

Structure: C=C[C@@H]1CC[C@@H](OCC)C1

26
C9H16O
O 0.146 1.383 0.874
H -2.166 0.092 -0.745
H 0.229 3.366 0.341
H -2.249 -4.570 -0.411
H 1.076 -1.473 0.422
C -0.656 -1.500 -0.861
H -0.843 -1.527 -1.939
H -0.451 1.701 -1.062
C -1.859 -3.696 -0.912
C 0.845 2.610 0.842
C -0.132 0.871 -0.423
H -1.416 -0.322 0.792
C 1.147 3.020 2.264
H 1.790 2.285 2.742
H 1.649 3.986 2.281
H -1.107 -2.820 0.832
H 0.225 3.096 2.838
C 0.849 -1.326 -0.637
C 1.076 0.133 -1.021
H 1.064 0.231 -2.109
H 2.019 0.541 -0.660
H 1.447 -2.031 -1.213
H 1.773 2.510 0.269
C -1.228 -0.197 -0.276
C -1.229 -2.731 -0.244
H -1.998 -3.633 -1.984

Structure: C=C[C@@H]1CC[C@H](OCC)C1